Computed bonds broken and formed (isolated molecules, 298.15 K, bond dissociation enthalpies in kcal/mol, ±0.5 kcal/mol)

CC1CCC(C(=O)O)C1 + CCl (chloromethane) -> C (methane) + CC1CCC(Cl)(C(=O)O)C1; broken H-C in CC1CCC(C(=O)O)C1 88.4, C-Cl in CCl (chloromethane) 83.6; formed H-C in C (methane) 104.7, C-Cl in CC1CCC(Cl)(C(=O)O)C1 71.1; ΔH 172.0 - 175.8 = -3.8 kcal/mol

CC1CCC(N)C1 + F (hydrogen fluoride) -> CF (fluoromethane) + NC1CCCC1 (aminocyclopentane); broken C-C in CC1CCC(N)C1 86.2, F-H in F (hydrogen fluoride) 136.3; formed C-F in CF (fluoromethane) 110.3, C-H in NC1CCCC1 (aminocyclopentane) 96.6; ΔH 222.5 - 206.9 = 15.6 kcal/mol